Geometry (calculated, isolated molecules, Å, at the energy minimum)

23
C9H9N3O2
C -1.097 1.963 -1.229
N 0.784 -3.567 1.898
C 0.301 2.322 -1.125
O 1.855 -3.967 1.466
H -1.526 -2.427 2.532
C -1.644 -0.883 1.027
H 2.197 4.663 -1.726
C -1.682 0.858 -0.731
H -2.761 0.789 -0.799
H -1.717 2.703 -1.720
C 0.158 -2.430 1.216
H 1.728 -2.290 -0.225
C 0.198 -0.797 -0.522
N 2.045 3.675 -1.609
C -1.019 -0.273 -0.068
N 0.710 3.391 -1.710
H 2.492 3.318 -0.772
H 0.980 1.709 -0.531
C 0.795 -1.873 0.119
O 0.197 -4.045 2.858
H -2.595 -0.502 1.373
H 0.663 -0.380 -1.403
C -1.060 -1.956 1.681

Structure: N/N=C/C=C\c1ccc([N+](=O)[O-])cc1

23
C9H9N3O2
C 2.062 1.851 -0.684
H -3.902 -1.556 1.343
N -2.192 -2.566 1.703
H 1.525 -1.074 -2.321
C -1.420 -1.560 1.479
H 2.786 2.650 -0.659
H -1.509 1.875 1.199
N 3.443 0.757 -2.398
H 0.763 2.693 0.789
C 1.348 -0.269 -1.625
H -0.501 -1.042 -0.888
H -0.379 -1.807 1.317
O 4.225 1.692 -2.302
C 0.008 0.809 0.084
C 2.252 0.778 -1.541
C 0.932 1.862 0.117
O 3.580 -0.192 -3.155
H -4.051 -3.143 1.812
H -2.686 0.067 2.134
C 0.225 -0.246 -0.810
C -1.163 0.875 0.964
C -1.821 -0.160 1.520
N -3.524 -2.294 1.923

Structure: N/N=C\C=C/c1ccc([N+](=O)[O-])cc1

23
C9H9N3O2
C 0.191 1.006 -0.461
H 3.793 -4.043 -1.090
C -0.610 0.072 0.211
C -0.078 2.361 -0.381
C -0.355 -1.366 0.166
H 1.513 -1.381 -0.812
N 3.010 -3.411 -1.118
H -2.329 -0.173 1.471
H 0.528 3.091 -0.895
O -2.406 4.564 1.142
C 0.853 -3.416 -0.378
H 1.025 0.675 -1.062
N 1.883 -4.104 -0.729
C -1.162 2.783 0.377
C 0.727 -1.971 -0.358
O -0.710 4.982 -0.140
H 3.205 -2.589 -0.559
H -1.120 -1.991 0.617
N -1.448 4.219 0.466
H -0.012 -4.002 -0.090
C -1.699 0.538 0.955
H -2.818 2.262 1.621
C -1.983 1.893 1.047

Structure: N/N=C\C=C\c1ccc([N+](=O)[O-])cc1

25
C9H11BN2O2
B 0.585 -3.185 -3.045
H -0.494 -1.741 1.490
O 1.837 -2.686 -3.263
H 0.290 5.017 1.541
C -0.615 0.749 2.285
H 1.966 -2.476 -4.190
C -0.631 2.085 2.652
H -0.908 -0.002 3.007
C -0.251 3.070 1.739
C 0.150 1.342 0.095
H -0.221 -3.649 0.223
C 0.019 -3.084 -0.682
H 0.330 -1.045 -1.378
C -0.229 -1.074 0.674
H -1.116 -3.652 -3.853
H 0.463 1.073 -0.904
O -0.292 -3.232 -4.098
C 0.057 -1.638 -0.513
C 0.138 2.678 0.453
H 0.430 3.432 -0.267
N -0.315 4.418 2.077
C -0.228 0.345 1.004
H -0.257 4.610 3.062
H -0.938 2.370 3.650
N 0.230 -3.726 -1.760

Structure: Nc1ccc(/C=C/C=N\B(O)O)cc1

25
C9H11BN2O2
C 1.195 0.667 0.352
C 1.666 2.559 -1.099
H 2.011 3.578 -1.219
C 1.196 0.107 1.706
C 0.811 0.520 -2.040
H 1.829 3.208 -3.595
O -2.854 -2.733 0.110
C 0.795 -0.054 -0.778
N 1.195 2.436 -3.473
C 0.326 -0.771 2.244
H -1.206 -0.749 0.693
H 2.002 0.454 2.344
C 1.655 1.975 0.157
C -0.894 -1.252 1.613
O -3.892 -3.007 2.203
H 2.000 2.546 1.009
N -1.591 -2.187 2.137
H 0.498 -1.088 -0.678
H -3.699 -3.078 -0.185
H -3.713 -2.929 3.141
H 1.237 1.794 -4.246
B -2.801 -2.638 1.470
C 1.238 1.839 -2.217
H 0.496 -1.136 3.248
H 0.499 -0.060 -2.898

Structure: Nc1ccc(/C=C\C=N\B(O)O)cc1

24
C10H10N2O2
H -2.303 1.893 -0.032
N -4.006 -2.260 -0.796
C 2.543 2.087 0.582
H -4.180 0.370 -0.474
H 2.143 3.096 0.645
C -3.172 -0.018 -0.421
O 4.605 0.133 -0.400
H 1.969 0.020 0.214
H -0.023 2.348 0.283
H 5.253 -0.579 1.656
C 1.591 1.029 0.312
C 0.281 1.310 0.179
H -4.837 -1.850 -1.185
C -0.581 -1.004 -0.277
H -1.444 -2.921 -0.662
H 0.421 -1.407 -0.233
H -3.766 -3.129 -1.241
C 4.394 0.711 0.636
C -2.110 0.837 -0.170
O 4.792 0.249 1.836
C -2.946 -1.384 -0.603
C -0.795 0.368 -0.090
N 3.804 1.965 0.764
C -1.633 -1.864 -0.525

Structure: Nc1ccc(/C=C/C=N\C(=O)O)cc1